# Bond lengths and angles (computed, gas phase, atoms numbered as in the SMILES, hydrogens last)

## CC(C)(C)c1cc(/N=N\c2ncnc3c2CCCCC3)ccn1

bond,length (Å)
C1-C2,1.531
C2-C3,1.531
C2-C4,1.525
C2-C5,1.522
C5:C6,1.393
C6:C7,1.390
C7-N8,1.434
N8=N9,1.244
N9-C10,1.440
C10:N11,1.330
N11:C12,1.328
C12:N13,1.331
N13:C14,1.339
C14:C15,1.399
C15-C16,1.502
C16-C17,1.533
C17-C18,1.525
C18-C19,1.525
C19-C20,1.533
C7:C21,1.385
C21:C22,1.388
C22:N23,1.333
N23:C5,1.341
C15:C10,1.391
C20-C14,1.499

angle,value (degrees)
C1-C2-C3,109.4
C1-C2-C4,109.0
C1-C2-C5,108.6
C3-C2-C4,109.3
C3-C2-C5,108.3
C4-C2-C5,112.1
C2-C5-C6,122.8
C2-C5-N23,115.5
C6-C5-N23,121.8
C5-C6-C7,118.9
C6-C7-N8,121.5
C6-C7-C21,119.6
N8-C7-C21,118.5
C7-N8-N9,121.1

## FC(F)(F)O[C@H]1C[C@H]2CCCC[C@]2(/N=C/c2c[nH]nn2)C1

bond,length (Å)
F1-C2,1.322
C2-F3,1.341
C2-F4,1.342
C2-O5,1.332
O5-C6,1.450
C6-C7,1.535
C7-C8,1.523
C8-C9,1.516
C9-C10,1.530
C10-C11,1.530
C11-C12,1.531
C12-C13,1.525
C13-N14,1.476
N14=C15,1.271
C15-C16,1.454
C16:C17,1.375
C17:N18,1.345
N18:N19,1.345
N19:N20,1.298
C13-C21,1.531
C21-C6,1.542
C13-C8,1.536
N20:C16,1.365

angle,value (degrees)
F1-C2-F3,108.0
F1-C2-F4,108.2
F1-C2-O5,108.6
F3-C2-F4,106.0
F3-C2-O5,112.7
F4-C2-O5,113.1
C2-O5-C6,115.4
O5-C6-C7,107.8
O5-C6-C21,111.8
C7-C6-C21,106.2
C6-C7-C8,103.9
C7-C8-C9,119.1
C7-C8-C13,102.4
C9-C8-C13,112.1